# Reaction energies (calculated, gas phase, 298.15 K, ±2 to 6 kJ/mol)

reaction	type	reaction enthalpy (kJ/mol)	ΔG (kJ/mol)	log10 K
CCC(Br)NC(C)=O + hydrogen chloride, Cl → CCC(Cl)NC(C)=O + hydrogen bromide, Br	exchange of bromine for chlorine	8	8	-1.4
CCC(Br)NC(C)=O + ammonia, N → CCC(N)NC(C)=O + hydrogen bromide, Br	exchange of bromine for amino	12	14	-2.5
CC(C)N1C(=O)CC(=O)NC1=O + chlorine, ClCl → CC(C)N1C(=O)NC(=O)C(Cl)C1=O + hydrogen chloride, Cl	chlorination of a saturated carbon	-89	-85	14.9
CC(C)N1C(=O)CC(=O)NC1=O + methane, C → ethane, CC + CCN1C(=O)CC(=O)NC1=O	exchange of groups with methane	12	7	-1.2
O=C(NC(F)F)c1cnc2c(n1)C(B(O)O)(S(=O)(=O)CCl)CCC2 + chlorine, ClCl → O=C(NC(F)F)c1cnc2c(n1)C(B(O)O)(S(=O)(=O)CCl)CCC2Cl + hydrogen chloride, Cl	chlorination of a saturated carbon	-117	-113	19.8
O=C(NC(F)F)c1cnc2c(n1)C(B(O)O)(S(=O)(=O)CCl)CCC2 + nitric acid, O[N+](=O)[O-] → O=C(NC(F)F)c1nc2c(nc1[N+](=O)[O-])CCCC2(B(O)O)S(=O)(=O)CCl + water, O	nitration of the aromatic ring with nitric acid	-61	-56	9.8
CC(=O)Nc1ccc2c(C(C)=O)c[nH]c2c1 + water, O → CC(=O)Nc1ccc2c(C(C)(O)O)c[nH]c2c1	hydration of the carbonyl group	-4	46	-8.1
CC(=O)Nc1ccc2c(C(C)=O)c[nH]c2c1 + nitric acid, O[N+](=O)[O-] → CC(=O)Nc1cc([N+](=O)[O-])c2c(C(C)=O)c[nH]c2c1 + water, O	nitration of the aromatic ring with nitric acid	-98	-90	15.7
COCC(OC)C(=O)NCC(C)=O + methylamine, CN → CN=C(C)CNC(=O)C(COC)OC + water, O	imine formation with methylamine	3	10	-1.8
COCC(OC)C(=O)NCC(C)=O + hydrogen, [H][H] → COCC(OC)C(=O)NCC(C)O	hydrogenation of the C=O bond	-58	-18	3.1
BrCOc1cccc(C2CC2)c1 + chlorine, ClCl → Clc1ccc(C2CC2)cc1OCBr + hydrogen chloride, Cl	chlorination of the aromatic ring	-110	-109	19.0
BrCOc1cccc(C2CC2)c1 + ammonia, N → NCOc1cccc(C2CC2)c1 + hydrogen bromide, Br	exchange of bromine for amino	2	1	-0.2